## Conformers (calculated, isolated molecules, atoms numbered as in the SMILES, hydrogens last, ±0.4 kJ/mol)

### CP(C)/C=N\C(=O)CN

| conformer | shape | relative energy (kJ/mol) |
| --- | --- | --- |
| 1 | C1-P2-C4-N5 86°; C4-N5-C6-O7 -81°; N5-C6-C8-N9 -178°; C6-C8-N9-H19 -53° | 0.0 |
| 2 | C1-P2-C4-N5 84°; C4-N5-C6-O7 -79°; N5-C6-C8-N9 -39°; C6-C8-N9-H19 -56° | 6.1 |
| 3 | C1-P2-C4-N5 87°; C4-N5-C6-O7 -77°; N5-C6-C8-N9 167°; C6-C8-N9-H19 24° | 6.3 |
| 4 | C1-P2-C4-N5 174°; C4-N5-C6-O7 80°; N5-C6-C8-N9 174°; C6-C8-N9-H19 20°; hydrogen bond N9-H···O7 2.20 Å | 6.6 |

### CP(C)/C=N/C(=O)Cc1ccc(C(F)(F)F)cc1

| conformer | shape | relative energy (kJ/mol) |
| --- | --- | --- |
| 1 | C1-P2-C4-N5 125°; C4-N5-C6-O7 -60°; N5-C6-C8-C9 -51°; C6-C8-C9-C10 -73°; C11-C12-C13-F14 -148° | 0.0 |
| 2 | C1-P2-C4-N5 -133°; C4-N5-C6-O7 -52°; N5-C6-C8-C9 -67°; C6-C8-C9-C10 -91°; C11-C12-C13-F14 -103° | 3.0 |
| 3 | C1-P2-C4-N5 29°; C4-N5-C6-O7 55°; N5-C6-C8-C9 66°; C6-C8-C9-C10 -93°; C11-C12-C13-F14 -42° | 3.0 |
| 4 | C1-P2-C4-N5 -29°; C4-N5-C6-O7 -41°; N5-C6-C8-C9 81°; C6-C8-C9-C10 75°; C11-C12-C13-F14 135° | 4.7 |
| 5 | C1-P2-C4-N5 -131°; C4-N5-C6-O7 2°; N5-C6-C8-C9 -69°; C6-C8-C9-C10 98°; C11-C12-C13-F14 -22° | 7.9 |

### CP(C)/C=N/C(=O)Cc1cccs1

| conformer | shape | relative energy (kJ/mol) |
| --- | --- | --- |
| 1 | C1-P2-C4-N5 21°; C4-N5-C6-O7 -68°; N5-C6-C8-C9 -50°; C6-C8-C9-C10 105° | 0.0 |
| 2 | C1-P2-C4-N5 -124°; C4-N5-C6-O7 65°; N5-C6-C8-C9 45°; C6-C8-C9-C10 -104° | 0.0 |
| 3 | C1-P2-C4-N5 -26°; C4-N5-C6-O7 -77°; N5-C6-C8-C9 -64°; C6-C8-C9-C10 105° | 3.5 |
| 4 | C1-P2-C4-N5 -128°; C4-N5-C6-O7 -63°; N5-C6-C8-C9 -57°; C6-C8-C9-C10 106° | 3.6 |
| 5 | C1-P2-C4-N5 -130°; C4-N5-C6-O7 -55°; N5-C6-C8-C9 -65°; C6-C8-C9-C10 -90° | 3.8 |